**Geometry and vibrations, calculated (gas phase, Å, at the energy minimum)**

**COCOc1cccc(N)c1, C8H11NO2**

Frequencies (harmonic, cm-1): 44, 65, 119, 181, 187, 225, 269, 286, 317, 418, 457, 461, 534, 535, 597, 653, 656, 698, 743, 782, 857, 869, 955, 964, 977, 1013, 1069, 1088, 1118, 1136, 1174, 1187, 1194, 1209, 1252, 1317, 1336, 1350, 1359, 1440, 1480, 1499, 1505, 1517, 1525, 1537, 1650, 1654, 1669, 3017, 3041, 3095, 3109, 3155, 3179, 3196, 3206, 3217, 3566, 3669
Zero-point energy: 115.2 kcal/mol
Entropy at 298.15 K (vibrations below 60 cm^-1 counted as 60): 423.1 J/(mol K)
Rotational constants (GHz): 1.990, 0.704, 0.568

22
COCOc1cccc(N)c1
H 3.3195 1.3898 1.4440
H 1.8355 -2.2244 -0.3555
H -1.9471 -1.3588 -2.2906
O -0.4171 -1.2997 -1.0311
H -3.5115 -2.0354 -0.7134
C 0.5153 -0.5419 -0.3713
H -3.8449 -0.9459 0.6521
N 1.1529 2.8411 0.9358
C 2.7051 -0.4871 0.5903
O -2.4715 -0.2437 -0.6519
C 0.3127 0.7856 -0.0149
C -1.5240 -0.6361 -1.5901
H 1.7163 3.1695 1.7019
C 1.3314 1.4875 0.6377
H 0.1910 3.1155 1.0469
C 2.5315 0.8475 0.9391
H -0.6309 1.2738 -0.2090
H -1.2062 0.2688 -2.1066
C -3.0672 -1.3470 0.0106
H -2.3358 -1.8855 0.6124
C 1.7088 -1.1923 -0.0660
H 3.6360 -0.9813 0.8297

**COCOc1cccc(S(C)(=O)=O)c1, C9H12O4S**

Frequencies (harmonic, cm-1): 25, 46, 56, 102, 109, 143, 182, 204, 223, 258, 280, 303, 317, 353, 434, 440, 462, 495, 536, 546, 604, 653, 692, 698, 776, 811, 881, 897, 927, 960, 976, 978, 998, 1011, 1053, 1098, 1123, 1125, 1177, 1187, 1188, 1199, 1236, 1275, 1311, 1341, 1351, 1356, 1379, 1436, 1459, 1463, 1466, 1483, 1500, 1518, 1519, 1527, 1631, 1646, 3021, 3050, 3059, 3095, 3117, 3158, 3165, 3175, 3194, 3210, 3220, 3229
Zero-point energy: 128.8 kcal/mol
Entropy at 298.15 K (vibrations below 60 cm^-1 counted as 60): 494.9 J/(mol K)
Rotational constants (GHz): 0.977, 0.397, 0.318

26
COCOc1cccc(S(C)(=O)=O)c1
H 2.4906 -1.5399 2.9250
C 0.2482 1.3321 0.3383
C -0.9947 0.0839 -1.2755
C -0.5430 0.2294 0.0346
H -0.8117 0.7015 2.6052
C -0.7886 -2.5705 -2.0394
O -2.6708 -1.7312 -0.4718
H 0.5754 1.3486 3.5458
C 0.2715 0.8048 2.6503
H 1.2064 3.0925 -0.3933
S -1.9856 -1.3255 -1.6638
C 2.1947 -0.4968 2.8894
H 0.3899 2.7971 -2.7146
H -0.8120 -0.5079 0.7746
O 0.7989 -0.4759 2.6346
H 2.7467 0.0147 2.1012
O 0.7310 1.6106 1.5833
H -0.2001 -2.2510 -2.8947
O -2.7130 -1.0421 -2.8654
C 0.5894 2.2465 -0.6599
H -0.1641 -2.7348 -1.1657
H 2.4149 -0.0225 3.8489
C -0.6772 0.9859 -2.2793
H -1.0677 0.8429 -3.2756
H -1.3574 -3.4669 -2.2771
C 0.1286 2.0745 -1.9551

**COCOc1cccc([N+](=O)[O-])c1, C8H9NO4**

Frequencies (harmonic, cm-1): 37, 52, 58, 111, 156, 172, 191, 239, 290, 357, 399, 440, 454, 502, 545, 565, 657, 682, 687, 753, 814, 815, 901, 929, 932, 960, 999, 1015, 1052, 1100, 1116, 1129, 1175, 1187, 1199, 1236, 1274, 1312, 1338, 1360, 1384, 1438, 1475, 1486, 1501, 1517, 1520, 1527, 1592, 1633, 1670, 3021, 3048, 3096, 3113, 3161, 3200, 3214, 3244, 3254
Zero-point energy: 106.2 kcal/mol
Entropy at 298.15 K (vibrations below 60 cm^-1 counted as 60): 454.2 J/(mol K)
Rotational constants (GHz): 1.275, 0.529, 0.402

22
COCOc1cccc([N+](=O)[O-])c1
C 0.0379 -0.0126 0.8309
H -1.2985 2.4769 -3.0279
C 0.9146 -0.6414 1.7059
C 1.0241 -2.5842 0.3494
C -0.3514 -0.7139 -0.3045
H 0.1396 1.5025 -2.6420
H -2.2955 0.9772 0.0299
C 0.1464 -1.9956 -0.5461
H 1.3998 -3.5777 0.1537
H 2.1045 -2.3419 2.2139
C 1.4229 -1.9101 1.4999
H -2.6356 1.0628 -1.7329
H -0.2858 0.9937 1.0351
O 2.1225 -0.4485 3.6620
N 1.3308 0.0978 2.9083
H -0.1721 -2.5118 -1.4401
O -1.2130 -0.2315 -1.2436
H 0.1063 3.2339 -2.2425
C -1.8600 0.9965 -0.9684
O -1.0097 2.0868 -1.0124
O 0.8600 1.2120 3.0816
C -0.4879 2.3291 -2.3101